# Vibrations, calculated (isolated molecules, harmonic)

## C1CO[C@@H](NC[C@H]2CNCO2)C[C@@H]2CCS[C@@H]2C1, C13H24N2O2S

Frequencies (harmonic, cm-1): 19, 34, 48, 61, 79, 124, 137, 161, 211, 213, 220, 233, 271, 290, 309, 322, 338, 378, 400, 447, 477, 514, 528, 565, 629, 660, 687, 712, 715, 751, 779, 786, 844, 852, 864, 881, 897, 905, 914, 930, 944, 952, 976, 989, 1005, 1017, 1029, 1050, 1056, 1070, 1090, 1100, 1103, 1122, 1139, 1143, 1165, 1166, 1177, 1190, 1206, 1219, 1226, 1239, 1257, 1264, 1276, 1293, 1302, 1313, 1318, 1328, 1347, 1349, 1355, 1364, 1371, 1383, 1394, 1397, 1401, 1407, 1409, 1421, 1431, 1474, 1478, 1479, 1486, 1494, 1501, 1503, 1503, 1512, 1526, 1533, 2879, 2969, 3016, 3025, 3026, 3027, 3031, 3032, 3038, 3043, 3060, 3061, 3074, 3076, 3078, 3083, 3085, 3086, 3100, 3122, 3131, 3139, 3510, 3526
Zero-point energy: 235.4 kcal/mol
Entropy at 298.15 K (vibrations below 60 cm^-1 counted as 60): 554.8 J/(mol K)
Rotational constants (GHz): 0.556, 0.225, 0.187

## NCCS(=O)(=O)NC[N+](=O)[O-], C3H9N3O4S

Frequencies (harmonic, cm-1): 27, 43, 60, 90, 148, 170, 247, 255, 299, 304, 370, 374, 438, 464, 500, 563, 570, 603, 691, 744, 837, 854, 890, 895, 936, 1041, 1063, 1126, 1165, 1194, 1201, 1212, 1273, 1328, 1353, 1356, 1399, 1408, 1432, 1438, 1466, 1487, 1523, 1630, 1666, 3009, 3078, 3090, 3110, 3148, 3183, 3511, 3600, 3614
Zero-point energy: 96.5 kcal/mol
Entropy at 298.15 K (vibrations below 60 cm^-1 counted as 60): 454.1 J/(mol K)
Rotational constants (GHz): 1.489, 0.650, 0.559